Computed positions (bohr), displacements from the relaxed shape (bohr), forces (hartree/bohr, ±0.00018) and work on the way back, half of force times distance (hartree), distorted molecules. Atoms in the order of the SMILES, hydrogens last

[SiH3]OCBr

{"atoms": ["Si", "O", "C", "Br", "H", "H", "H", "H", "H"],
 "positions": [[-2.087, 0.791, 1.358], [0.903, 0.718, 0.825], [1.968, -0.745, -1.18], [5.635, -0.19, -0.979], [-2.748, 2.278, 3.482], [-3.097, -1.94, 1.696], [-3.395, 1.661, -1.047], [1.611, -2.786, -0.973], [1.407, 0.032, -3.187]],
 "displacements": [[0.107, 0.069, 0.077], [0.023, 0.065, 0.032], [0.014, -0.064, 0.009], [0.044, 0.064, 0.135], [-0.175, -0.064, -0.012], [0.053, -0.083, -0.05], [0.099, -0.094, -0.086], [-0.021, -0.08, 0.055], [0.056, 0.006, -0.166]],
 "forces": [[-0.0378, -0.0367, -0.0333], [0.0291, -0.0141, -0.019], [-0.0056, 0.029, -0.0174], [-0.0089, -0.0054, -0.0022], [0.0008, 0.0133, 0.016], [0.0084, 0.0192, 0.0011], [0.005, 0.0005, 0.0127], [0.0015, 0.0111, -0.0004], [0.0075, -0.017, 0.0425]],
 "work": [[0.0046], [0.0004], [0.001], [0.0005], [0.0006], [0.0006], [0.0003], [0.0005], [0.0034]]}

Sum of the work: 0.0119 hartree. Energy above the relaxed shape: 0.0124 hartree

CS(=O)(=O)/C=C/C=C/CCl

{"atoms": ["C", "S", "O", "O", "C", "C", "C", "C", "C", "Cl", "H", "H", "H", "H", "H", "H", "H", "H", "H"],
 "positions": [[-4.031, -5.227, -0.482], [-2.109, -3.796, -2.657], [-3.4, -3.508, -4.906], [0.354, -5.011, -2.534], [-1.545, -0.8, -1.469], [0.582, -0.005, -0.437], [1.051, 2.492, 0.486], [3.245, 3.128, 1.387], [3.809, 5.709, 2.185], [4.493, 5.625, 5.58], [-4.436, -7.12, -1.189], [-3.045, -5.337, 1.395], [-5.831, -4.238, -0.385], [-3.305, 0.392, -1.668], [2.12, -1.525, -0.577], [-0.493, 3.786, 0.355], [4.894, 1.789, 1.467], [5.412, 6.708, 1.383], [2.34, 6.937, 2.041]],
 "displacements": [[0.047, 0.063, -0.025], [-0.066, 0.033, 0.005], [-0.019, 0.113, 0.1], [0.004, 0.083, 0.015], [0.123, -0.028, -0.02], [0.017, 0.027, 0.084], [-0.005, -0.003, 0.071], [-0.064, -0.054, 0.045], [-0.041, -0.054, -0.11], [-0.047, -0.037, -0.036], [-0.007, 0.061, -0.007], [0.097, 0.037, 0.028], [0.004, -0.007, -0.029], [-0.003, -0.056, -0.061], [0.023, -0.134, -0.092], [-0.015, -0.066, 0.006], [0.059, -0.03, 0.033], [-0.097, 0.129, -0.02], [0.095, -0.081, -0.013]],
 "forces": [[-0.0093, -0.0136, 0.0316], [0.092, -0.004, 0.0495], [-0.0394, 0.0022, -0.0651], [-0.0221, -0.0026, -0.0061], [-0.0604, 0.0264, -0.0007], [0.0323, -0.0449, -0.0128], [-0.0279, -0.0202, -0.0143], [0.0648, 0.0016, 0.0044], [0.0413, -0.0093, 0.0295], [0.0005, 0.0012, -0.0055], [0.0039, -0.0002, 0.0], [-0.0118, 0.002, -0.0201], [0.0018, 0.0028, 0.0033], [0.023, -0.0088, 0.0048], [-0.0166, 0.0282, 0.0106], [-0.006, 0.0098, 0.0015], [-0.023, 0.0113, -0.0008], [0.0056, -0.012, -0.0045], [-0.0488, 0.03, -0.0054]],
 "work": [[0.001], [0.003], [0.0028], [0.0002], [0.0041], [0.0009], [0.0004], [0.002], [0.0022], [-0.0001], [0.0], [0.0008], [0.0001], [-0.0001], [0.0026], [0.0003], [0.0009], [0.001], [0.0035]]}

Sum of the work: 0.0255 hartree. Energy above the relaxed shape: 0.0253 hartree

CC(=O)NCC[C@H](Br)c1ccc(F)cc1

{"atoms": ["C", "C", "O", "N", "C", "C", "C", "Br", "C", "C", "C", "C", "F", "C", "C", "H", "H", "H", "H", "H", "H", "H", "H", "H", "H", "H", "H", "H"],
 "positions": [[-6.01, -1.195, -4.92], [-4.083, -1.157, -2.68], [-4.087, 0.604, -1.161], [-2.487, -3.106, -2.685], [-0.548, -3.35, -0.816], [1.988, -2.331, -1.637], [2.095, 0.495, -1.517], [5.18, 1.699, -3.418], [2.281, 1.525, 1.109], [0.248, 2.942, 2.081], [0.288, 3.876, 4.57], [2.284, 3.238, 6.209], [2.283, 4.068, 8.467], [4.242, 1.748, 5.259], [4.259, 0.911, 2.753], [-7.805, -0.975, -4.037], [-5.791, 0.468, -6.064], [-5.932, -2.869, -6.016], [-2.61, -4.3, -4.196], [-0.38, -5.33, -0.364], [-1.189, -2.4, 0.843], [2.446, -2.942, -3.534], [3.459, -3.165, -0.368], [0.568, 1.383, -2.529], [-1.341, 3.413, 0.856], [-1.258, 4.949, 5.317], [5.843, 1.383, 6.492], [5.791, -0.225, 2.099]],
 "displacements": [[0.041, -0.047, -0.037], [0.063, -0.051, 0.085], [0.028, 0.025, 0.03], [-0.018, -0.06, 0.052], [-0.01, -0.01, -0.005], [-0.049, -0.004, 0.001], [-0.055, -0.05, -0.031], [0.04, 0.0, -0.032], [0.031, -0.013, -0.059], [-0.036, -0.086, -0.006], [-0.021, -0.027, 0.003], [-0.04, -0.027, 0.115], [-0.084, -0.034, -0.024], [-0.071, -0.043, 0.014], [0.0, -0.019, -0.016], [0.123, -0.007, 0.029], [-0.06, -0.018, 0.022], [0.032, -0.013, 0.009], [-0.028, 0.045, -0.083], [0.0, 0.015, 0.007], [0.006, -0.035, -0.034], [0.027, -0.002, 0.033], [-0.052, -0.042, 0.068], [-0.004, -0.004, -0.038], [-0.037, -0.04, -0.019], [-0.051, -0.098, 0.005], [-0.013, 0.036, -0.013], [-0.026, -0.037, 0.036]],
 "forces": [[0.0184, 0.0128, 0.0329], [-0.029, 0.028, -0.0271], [0.0034, -0.0173, -0.0055], [-0.0012, -0.0096, -0.0128], [0.0052, -0.0119, -0.0041], [0.0201, -0.0128, 0.0086], [0.0193, 0.0149, 0.0028], [-0.0082, -0.005, 0.0025], [-0.0158, 0.0016, 0.0146], [0.0085, 0.0103, 0.0039], [0.0096, -0.0156, 0.0008], [-0.0116, -0.0204, -0.0866], [0.0036, 0.0173, 0.0554], [0.0092, 0.0041, 0.007], [-0.015, 0.0086, 0.0078], [-0.0171, -0.0033, 0.0049], [0.0073, 0.0055, -0.0058], [0.0001, -0.0149, -0.0109], [0.0047, 0.0067, 0.0146], [0.0026, -0.0074, 0.0024], [-0.005, 0.0076, 0.0125], [-0.0011, -0.0039, -0.0051], [-0.0095, 0.0086, -0.0097], [-0.0045, 0.0012, -0.0025], [0.0047, -0.0032, 0.0048], [-0.0051, 0.005, 0.0], [-0.0028, -0.0031, -0.0023], [0.0094, -0.0038, -0.0029]],
 "work": [[0.0005], [0.0028], [0.0003], [0.0], [0.0], [0.0005], [0.0009], [0.0002], [0.0007], [0.0006], [-0.0001], [0.0045], [0.0011], [0.0004], [0.0001], [0.001], [0.0003], [0.0], [0.0005], [0.0], [0.0004], [0.0001], [0.0003], [-0.0001], [0.0001], [0.0001], [0.0], [0.0001]]}

Sum of the work: 0.0152 hartree. Energy above the relaxed shape: 0.0150 hartree

C/N=C(/N)CCC#N

{"atoms": ["C", "N", "C", "N", "C", "C", "C", "N", "H", "H", "H", "H", "H", "H", "H", "H", "H"],
 "positions": [[-2.723, -2.782, -2.035], [-0.412, -3.141, -0.817], [1.077, -1.263, -0.333], [3.519, -1.763, 0.595], [0.543, 1.387, -1.071], [-0.741, 2.802, 1.19], [0.982, 3.033, 3.368], [2.389, 3.228, 5.042], [-2.57, -2.179, -3.971], [-3.865, -1.282, -1.086], [-3.852, -4.516, -2.034], [4.134, -0.397, 1.712], [3.707, -3.466, 1.398], [2.212, 2.327, -1.53], [-0.632, 1.449, -2.627], [-2.418, 1.852, 1.767], [-1.262, 4.717, 0.528]],
 "displacements": [[0.06, -0.04, 0.0], [-0.02, 0.05, -0.048], [-0.012, 0.065, 0.058], [0.067, -0.004, -0.034], [-0.006, -0.017, -0.038], [-0.026, -0.012, 0.021], [-0.007, -0.018, 0.038], [-0.034, 0.031, 0.069], [-0.052, 0.025, 0.041], [0.062, -0.004, 0.04], [0.023, -0.036, -0.025], [-0.037, -0.025, -0.003], [0.081, 0.028, 0.007], [-0.09, -0.029, 0.011], [0.076, -0.045, 0.029], [-0.005, 0.028, -0.016], [0.007, 0.011, -0.051]],
 "forces": [[-0.0403, 0.0166, 0.0055], [0.0478, 0.0032, 0.0243], [0.0, -0.0437, -0.0179], [-0.0228, 0.0045, -0.0122], [-0.0043, 0.0005, 0.0557], [0.0177, 0.0165, -0.017], [0.0013, 0.0026, 0.0019], [-0.0072, -0.0021, -0.0095], [0.0049, 0.002, -0.0131], [0.0009, -0.0098, -0.0055], [0.0038, 0.0036, 0.0018], [0.0103, 0.0126, 0.0113], [-0.0032, -0.0064, 0.0005], [0.0294, 0.0158, -0.0072], [-0.0276, 0.0007, -0.0311], [-0.013, -0.0079, 0.005], [0.0023, -0.0086, 0.0074]],
 "work": [[0.0015], [0.001], [0.0019], [0.0006], [0.001], [0.0005], [0.0], [0.0002], [0.0004], [0.0001], [0.0], [0.0004], [0.0002], [0.0016], [0.0015], [0.0001], [0.0002]]}

Sum of the work: 0.0113 hartree. Energy above the relaxed shape: 0.0111 hartree

C[S@](=O)[C@H](C=O)/C=C/CCl

{"atoms": ["C", "S", "O", "C", "C", "O", "C", "C", "C", "Cl", "H", "H", "H", "H", "H", "H", "H", "H", "H"],
 "positions": [[-2.925, 1.828, -2.573], [-3.057, 2.15, 1.014], [-3.579, 4.637, 1.617], [0.799, 1.798, 1.25], [1.461, 3.947, 0.329], [2.712, 3.902, -1.709], [1.251, -0.507, 0.355], [0.754, -2.885, 1.837], [1.651, -5.493, 0.582], [-1.527, -6.871, -0.078], [-4.768, 2.462, -2.641], [-1.989, 3.133, -3.434], [-2.464, -0.182, -2.792], [0.494, 1.651, 3.594], [1.76, 5.673, 1.585], [2.355, -1.054, -1.615], [-0.13, -2.76, 3.539], [2.684, -5.296, -1.279], [2.431, -5.918, 2.199]],
 "displacements": [[0.059, -0.039, -0.16], [-0.181, -0.051, 0.05], [-0.149, -0.245, 0.09], [0.207, 0.029, -0.124], [-0.42, -0.042, 0.195], [-0.26, 0.07, 0.156], [-0.101, 0.234, -0.011], [-0.202, 0.022, 0.24], [-0.002, -0.09, 0.065], [-0.388, 0.368, 0.003], [0.165, 0.188, 0.28], [-0.272, -0.084, -0.129], [0.047, -0.115, 0.133], [-0.294, -0.256, 0.173], [0.062, -0.128, 0.456], [0.154, -0.311, -0.118], [-0.202, 0.156, 0.094], [0.051, -0.092, -0.004], [-0.36, 0.602, 0.391]],
 "forces": [[-0.0411, -0.0808, 0.096], [0.0497, -0.1037, -0.0555], [-0.0353, 0.1127, 0.0298], [-0.1204, -0.0646, 0.1823], [0.1378, 0.1453, -0.0744], [-0.032, 0.0178, 0.018], [0.0476, -0.215, -0.0348], [0.0604, 0.0786, -0.1491], [-0.0909, 0.0933, -0.0627], [0.0261, -0.0082, 0.004], [-0.0516, -0.0069, -0.0214], [0.0775, 0.0739, -0.0482], [-0.0087, 0.0109, -0.0123], [0.018, 0.0137, -0.0583], [-0.0238, -0.014, -0.0174], [-0.0338, 0.028, 0.0522], [-0.0226, -0.0067, 0.0485], [-0.0101, -0.004, 0.0329], [0.0531, -0.0704, 0.0704]],
 "work": [[0.0073], [0.0032], [0.0098], [0.0247], [0.0392], [-0.0062], [0.0274], [0.0231], [0.0061], [0.0066], [0.0079], [0.0105], [0.0016], [0.0094], [0.0038], [0.01], [-0.004], [0.0001], [0.017]]}

Sum of the work: 0.1978 hartree. Energy above the relaxed shape: 0.2071 hartree

NC(=O)/C=C/C=C/C1CCC1

{"atoms": ["N", "C", "O", "C", "C", "C", "C", "C", "C", "C", "C", "H", "H", "H", "H", "H", "H", "H", "H", "H", "H", "H", "H", "H"],
 "positions": [[-6.709, 5.479, -5.458], [-5.883, 4.58, -3.112], [-7.009, 5.127, -1.251], [-3.599, 2.886, -3.367], [-2.612, 2.027, -1.097], [-0.443, 0.398, -1.098], [0.56, -0.559, 1.035], [2.762, -2.181, 1.195], [2.538, -4.77, 2.809], [5.219, -4.288, 3.624], [4.982, -1.445, 3.106], [-5.57, 5.33, -6.963], [-8.067, 6.741, -5.428], [-2.765, 2.652, -5.071], [-3.655, 2.524, 0.651], [0.486, -0.018, -2.797], [-0.431, -0.065, 2.888], [3.575, -2.619, -0.672], [2.097, -6.398, 1.682], [1.221, -4.549, 4.301], [6.699, -5.167, 2.426], [5.75, -4.742, 5.626], [4.182, -0.449, 4.722], [6.52, -0.374, 2.206]],
 "displacements": [[-0.053, -0.048, -0.017], [-0.006, -0.047, 0.043], [-0.018, 0.007, -0.047], [0.008, -0.101, -0.102], [0.028, 0.038, 0.049], [-0.011, 0.016, -0.023], [0.045, 0.012, -0.041], [-0.011, 0.037, -0.051], [-0.039, -0.042, 0.058], [-0.082, -0.006, -0.069], [0.043, 0.01, 0.036], [0.03, 0.02, 0.033], [0.012, -0.04, 0.033], [-0.019, 0.04, 0.015], [-0.073, 0.096, 0.031], [0.004, 0.036, 0.062], [-0.01, 0.05, 0.041], [0.036, -0.035, -0.038], [-0.065, 0.044, -0.014], [0.0, -0.018, 0.014], [0.024, -0.019, -0.005], [0.003, 0.051, -0.006], [0.0, -0.019, 0.034], [0.0, 0.031, -0.077]],
 "forces": [[0.0236, -0.0232, 0.0147], [0.0153, -0.005, -0.0688], [-0.0124, 0.0029, 0.0415], [-0.0291, 0.0176, 0.1064], [-0.0213, 0.0075, -0.0401], [-0.0006, 0.0033, 0.0368], [-0.0286, 0.0166, 0.0234], [0.0155, -0.0202, 0.0202], [0.0078, 0.0261, -0.0363], [0.0421, -0.0071, 0.0323], [-0.0168, -0.0028, -0.0261], [-0.0026, 0.0023, -0.0014], [-0.0145, 0.0156, -0.0021], [0.0245, -0.0115, -0.0503], [0.0107, -0.0049, -0.0123], [0.0081, -0.004, -0.0264], [0.0152, -0.0077, -0.0246], [-0.0036, 0.002, 0.0062], [-0.0008, -0.0097, -0.0014], [-0.013, 0.0026, 0.0145], [-0.013, 0.0039, 0.0031], [-0.0063, -0.0003, -0.0172], [0.0026, 0.0013, -0.0011], [-0.0029, -0.0054, 0.0093]],
 "work": [[0.0002], [0.0014], [0.0009], [0.0064], [0.0011], [0.0004], [0.001], [0.001], [0.0018], [0.0028], [0.0008], [0.0], [0.0004], [0.0008], [0.0008], [0.0009], [0.0008], [0.0002], [0.0002], [-0.0001], [0.0002], [0.0], [0.0], [0.0004]]}

Sum of the work: 0.0226 hartree. Energy above the relaxed shape: 0.0225 hartree